# Reaction thermochemistry, calculated (isolated molecules, 298.15 K, ±2 kJ/mol)

reaction	reaction enthalpy (kJ/mol)
CN(C)C=C=O + ClCl = CN(C=C=O)CCl + Cl	-142
C=CC(=C)Cl + C=CC=C = C=C(Cl)C1CC=CCC1	-155
C=CC(=C)Cl + BrBr = C=CC(Cl)(Br)CBr	-83
C=CC(=C)Cl + C=CC=C = C=CC1(Cl)CC=CCC1	-158
C=CC(=C)Cl + C = C=C + C=C(C)Cl	29
OB(O)C1CC=CCC1 + BrBr = OB(O)C1CCC(Br)C(Br)C1	-122
OB(O)C1CC=CCC1 + O = OB(O)C1CCCC(O)C1	-43
OB(O)C1CC=CCC1 + O = OB(O)C1CCC(O)CC1	-41
OB(O)C1CC=CCC1 + Cl = OB(O)C1CCCC(Cl)C1	-67